# Acidities, calculated (isolated molecules, 298.15 K, from a machine-learned potential, ±2 kJ/mol)

## CC(=O)c1nccc(C(F)(F)F)n1

ion formed: atom, deprotonation enthalpy (kJ/mol)
- [CH2-]C(=O)c1nccc(C(F)(F)F)n1: C, 1491.4

## CC(=O)c1nccc(C2CC2)n1

- [CH2-]C(=O)c1nccc(C2CC2)n1: C, 1525.4